Distorted molecules: calculated positions (nm) and forces (kJ/mol/nm, ±9); atoms in the order of the SMILES, hydrogens last

C[Si](C)(C)/C=N\CS

Energy above the relaxed shape: 95.4 kJ/mol

{"atoms": ["C", "Si", "C", "C", "C", "N", "C", "S", "H", "H", "H", "H", "H", "H", "H", "H", "H", "H", "H", "H", "H"],
 "positions": [[0.1835, -0.0748, -0.0737], [-0.0016, -0.0638, -0.0506], [-0.0815, -0.2229, -0.1064], [-0.0722, 0.0794, -0.1474], [-0.0443, -0.0516, 0.1347], [-0.027, 0.0422, 0.2201], [0.0373, 0.164, 0.1755], [-0.0832, 0.2982, 0.1573], [0.2076, -0.0918, -0.1788], [0.2344, 0.0164, -0.0424], [0.2251, -0.1576, -0.0161], [-0.1895, -0.2198, -0.0913], [-0.0425, -0.3083, -0.0509], [-0.0632, -0.2408, -0.2124], [-0.177, 0.0959, -0.1225], [-0.0659, 0.0576, -0.2543], [-0.0031, 0.2007, -0.124], [-0.0941, -0.1396, 0.1767], [0.086, 0.1564, 0.078], [0.1116, 0.1929, 0.2493], [-0.1245, 0.2955, 0.2844]],
 "forces": [[2.0, -8.0, -2.0], [196.0, 142.0, 126.0], [-43.0, 38.0, -31.0], [1790.0, 3012.0, 587.0], [-16.0, 3.0, -10.0], [-1.0, -21.0, -7.0], [37.0, 16.0, 18.0], [-3.0, -9.0, -23.0], [-7.0, 0.0, 6.0], [-14.0, 0.0, -1.0], [2.0, -7.0, -3.0], [-6.0, -12.0, -3.0], [8.0, 21.0, 6.0], [4.0, -11.0, -14.0], [88.0, 275.0, 54.0], [128.0, 251.0, 18.0], [-2142.0, -3693.0, -765.0], [0.0, -1.0, 2.0], [-15.0, -4.0, 9.0], [-14.0, 2.0, 12.0], [5.0, 6.0, 22.0]]}

C[S@@](=O)N[C@@H](C(=O)O)c1cccs1

Energy above the relaxed shape: 503.9 kJ/mol

{"atoms": ["C", "S", "O", "N", "C", "C", "O", "O", "C", "C", "C", "C", "S", "H", "H", "H", "H", "H", "H", "H", "H", "H"],
 "positions": [[0.2909, 0.1702, -0.1152], [0.2144, 0.0188, -0.0684], [0.3224, -0.0727, -0.0096], [0.1042, 0.0802, 0.0246], [0.0104, -0.0096, 0.088], [-0.0368, 0.0558, 0.2009], [-0.0073, 0.1609, 0.251], [-0.1345, -0.016, 0.2786], [-0.091, -0.048, -0.0155], [-0.1504, -0.1793, -0.0041], [-0.2818, -0.1854, -0.123], [-0.2812, -0.0627, -0.1801], [-0.1773, 0.054, -0.1147], [0.3671, 0.1365, -0.1921], [0.2161, 0.2154, -0.1812], [0.3326, 0.2123, -0.0286], [0.1553, 0.1526, 0.0724], [0.0676, -0.0987, 0.1257], [-0.1613, 0.0249, 0.3531], [-0.1329, -0.2666, 0.0512], [-0.3244, -0.2612, -0.1277], [-0.3494, -0.0416, -0.2461]],
 "forces": [[98.0, -1727.0, -2767.0], [2849.0, -4908.0, -3898.0], [-1663.0, 1938.0, 193.0], [204.0, 2141.0, 1290.0], [2309.0, -1450.0, -2968.0], [-4447.0, 1845.0, 7389.0], [1105.0, 434.0, -1263.0], [2347.0, -3153.0, -6139.0], [-1736.0, -5583.0, 2352.0], [-2924.0, 3394.0, -4866.0], [11478.0, 12295.0, 4787.0], [1940.0, -2663.0, 3574.0], [183.0, 1732.0, -1185.0], [-395.0, 364.0, 1336.0], [70.0, 834.0, 875.0], [495.0, 1311.0, 769.0], [-1082.0, 377.0, 1599.0], [-747.0, 299.0, -393.0], [-703.0, 2741.0, 3401.0], [758.0, -603.0, 858.0], [-6949.0, -11399.0, -1367.0], [-3187.0, 1779.0, -3577.0]]}